Geometry (computed, isolated molecules, Å, at the energy minimum)

50
C17H29NS3
H 3.7794 -1.6945 0.9275
H 1.4449 -0.5092 2.4408
H -2.1081 2.6086 0.8535
C -3.1023 -1.2369 -1.4623
C 3.4743 -1.9309 3.6853
H 2.3693 1.6767 1.6521
H -1.1157 2.0268 -3.0342
H -3.6432 0.4411 -3.5941
C 2.7771 -1.7718 1.3653
H 1.7955 -3.0203 2.8131
C 2.4669 -0.4420 2.0471
C 1.8004 -2.1002 0.2568
H -0.1591 0.0108 1.0035
C -2.2888 3.4458 -1.0866
H 1.8363 1.4568 -0.7876
H -3.9935 -1.5815 -1.9894
C 1.6021 0.6621 -0.0764
C -1.8725 -1.8235 -2.1479
C 2.8172 -2.7427 2.5436
C 0.1459 0.8338 0.3381
H -3.1779 -1.5715 -0.4265
H 0.7851 -2.1850 0.6529
H -1.2150 3.5115 -1.2580
H -0.9956 -1.8182 -1.4994
C -3.0408 0.2916 -1.5585
H -2.1462 2.0655 -4.4681
H -3.6705 2.3151 0.1143
C -2.7155 0.5710 -3.0350
H 3.3546 -3.6619 2.3145
H 2.0448 -3.0413 -0.2369
C -2.1408 1.9347 -3.3864
C -2.1398 0.9304 -0.4838
N -0.7184 0.9344 -0.8218
H -2.6254 4.4036 -0.6894
C 2.5681 0.7476 1.1089
H -2.3002 0.3127 0.4163
H 3.1305 0.2258 4.0270
H -0.4899 0.1852 -1.4655
H 4.4184 -0.1322 2.8854
H 2.9374 -2.0718 4.6215
S -3.0963 3.3085 -2.6999
H 4.4991 -2.2554 3.8562
H -4.0422 0.6849 -1.3732
H -2.0408 -2.8415 -2.4909
H 3.5901 0.8072 0.7263
S 1.8595 -0.8515 -1.0580
H 0.0700 1.7543 0.9254
C -2.5977 2.3421 -0.0885
C 3.4324 -0.4523 3.2297
S -1.5630 -0.7527 -3.5871
SMILES: C1C[C@H]2CS[C@@H](CN[C@H]3CCSC[C@H]4SCC[C@H]43)C[C@@H]2C1

17
C6H10S
H -0.8688 -0.1089 2.1138
H -1.8523 2.1519 -0.5593
H 1.7925 -1.5477 -0.8231
C 1.1319 0.5078 -0.4096
C 0.2244 -1.4031 0.7100
C 0.8834 -0.9897 -0.6067
H 0.0410 1.8760 0.9126
H -0.3147 -2.3473 0.6485
H -1.1030 1.0257 -1.7125
H 0.9848 -1.4963 1.4904
H 0.1868 -1.1496 -1.4318
S -2.2600 -0.1874 0.0914
C -0.1358 1.0055 0.2845
H 1.9928 0.6527 0.2464
C -0.6945 -0.2323 1.0485
H 1.3275 1.0412 -1.3399
C -1.3360 1.2016 -0.6633
SMILES: C1C[C@H]2CS[C@H]2C1

24
C9H14S
S 0.9263 1.0653 -1.9125
H -2.0450 0.6631 -1.2696
H -0.5872 -0.6763 -2.6345
C 0.2620 -0.6640 -1.9534
H 0.3760 -2.1103 -0.3200
H -3.0411 0.3678 0.1503
H 1.2905 2.1942 1.2834
C -0.1331 -1.1668 -0.5153
C -2.0488 0.2205 -0.2729
C -1.6471 -1.2517 -0.3570
H 2.2553 -0.1459 -0.4144
C 1.4980 0.6301 -0.2625
C 1.1840 0.0338 1.7105
C 1.8645 1.2949 1.0767
H 2.9186 1.4682 1.2736
H -1.2428 0.8393 1.6342
H 1.8922 -0.7896 1.7948
H -0.7630 1.8894 0.3014
H 0.6527 0.1696 2.6499
C 0.3167 -0.0343 0.4172
C -0.9458 0.8533 0.5835
H -2.1352 -1.7884 -1.1706
H 1.0428 -1.2979 -2.3695
H -1.8904 -1.7643 0.5767
SMILES: C1C[C@H]2CS[C@H]3CC[C@]23C1